## Dissociation curves, computed (gas phase, molecules kept rigid in the shapes that they have in contact, zero with the same shapes far apart, ±0.4 kJ/mol)

### methane (C) and fluorobenzene (Fc1ccccc1), C···C

distance (Å),energy (kJ/mol)
3.16,-2.2
3.36,-5.4
3.56,-6.1
3.76,-5.7
3.96,-4.9
4.26,-3.6
4.56,-2.6
5.06,-1.4
5.56,-0.8
6.56,-0.3
7.56,-0.1
9.56,0.0

### CC#CC1=CC1 and OC=O, C···H

distance (Å),energy (kJ/mol)
1.86,-8.0
2.06,-21.0
2.26,-23.8
2.46,-22.2
2.66,-19.0
2.96,-13.9
3.26,-9.7
3.76,-5.1
4.26,-2.7
5.26,-0.7
6.26,-0.2
8.26,0.1

### ammonia (N) and benzene (c1ccccc1), N···C

distance (Å),energy (kJ/mol)
3.27,-4.7
3.47,-8.6
3.67,-9.5
3.87,-9.0
4.07,-8.0
4.37,-6.2
4.67,-4.7
5.17,-3.0
5.67,-1.9
6.67,-0.8
7.67,-0.4
9.67,-0.1

### CC(=O)CC#N and acetaldehyde (CC=O), C···C

distance (Å),energy (kJ/mol)
2.86,-16.4
3.06,-27.1
3.26,-29.6
3.46,-28.2
3.66,-25.2
3.96,-20.2
4.26,-15.9
4.76,-10.7
5.26,-7.3
6.26,-3.8
7.26,-2.2
9.26,-1.0

### pyridinium (c1cc[nH+]cc1) and butane (CCCC), N···C

distance (Å),energy (kJ/mol)
2.95,-20.6
3.15,-30.4
3.35,-32.7
3.55,-31.4
3.75,-28.3
4.05,-23.0
4.35,-18.1
4.85,-11.9
5.35,-7.9
6.35,-3.9
7.35,-2.1
9.35,-0.8

### O=C=NCC=O and fluorobenzene (Fc1ccccc1), C···C

distance (Å),energy (kJ/mol)
2.91,-12.8
3.11,-22.1
3.31,-24.2
3.51,-22.9
3.71,-20.4
4.01,-16.2
4.31,-12.5
4.81,-8.0
5.31,-5.2
6.31,-2.4
7.31,-1.3
9.31,-0.5